**Bonds broken and formed, calculated (gas phase, 298.15 K, bond dissociation enthalpies in kJ/mol, machine-learned potential, ±3 kJ/mol)**

CC(=O)Nc1c[nH]c2cc(C(N)=O)ccc12 + F → CC(=O)NF + NC(=O)c1ccc2cc[nH]c2c1; broken N-C in CC(=O)Nc1c[nH]c2cc(C(N)=O)ccc12 486, F-H in F 570; formed N-F in CC(=O)NF 301, C-H in NC(=O)c1ccc2cc[nH]c2c1 502; ΔH 1056 - 803 = 253 kJ/mol